Effects of one substituent (calculated, gas phase, 298.15 K, ±0.6 kcal/mol)

Bond dissociation enthalpy

substituent: molecule, product, bond dissociation enthalpy (kcal/mol)
- bromo: O=C1CC(Br)CCN1C1CC1, O=C1CC(Br)[CH]CN1C1CC1 + [H], 96.9
- mercapto: O=C1CC(S)CCN1C1CC1, O=C1CC(S)[CH]CN1C1CC1 + [H], 98.0
- trifluoromethyl: O=C1CC(C(F)(F)F)CCN1C1CC1, O=C1CC(C(F)(F)F)[CH]CN1C1CC1 + [H], 98.3
- methylsulfonyl: CS(=O)(=O)C1CCN(C2CC2)C(=O)C1, CS(=O)(=O)C1[CH]CN(C2CC2)C(=O)C1 + [H], 98.6
- methylthio: CSC1CCN(C2CC2)C(=O)C1, CSC1[CH]CN(C2CC2)C(=O)C1 + [H], 98.9
- chloro: O=C1CC(Cl)CCN1C1CC1, O=C1CC(Cl)[CH]CN1C1CC1 + [H], 99.1
- tert-butyl: CC(C)(C)C1CCN(C2CC2)C(=O)C1, CC(C)(C)C1[CH]CN(C2CC2)C(=O)C1 + [H], 99.1
- H: O=C1CCCCN1C1CC1, O=C1CC[CH]CN1C1CC1 + [H], 99.4
- phenyl: O=C1CC(c2ccccc2)CCN1C1CC1, O=C1CC(c2ccccc2)[CH]CN1C1CC1 + [H], 99.4
- isopropyl: CC(C)C1CCN(C2CC2)C(=O)C1, CC(C)C1[CH]CN(C2CC2)C(=O)C1 + [H], 99.5
- ethyl: CCC1CCN(C2CC2)C(=O)C1, CCC1[CH]CN(C2CC2)C(=O)C1 + [H], 99.7
- cyclopropyl: O=C1CC(C2CC2)CCN1C1CC1, O=C1CC(C2CC2)[CH]CN1C1CC1 + [H], 99.8
- methyl: CC1CCN(C2CC2)C(=O)C1, CC1[CH]CN(C2CC2)C(=O)C1 + [H], 99.8
- dimethylamino: CN(C)C1CCN(C2CC2)C(=O)C1, CN(C)C1[CH]CN(C2CC2)C(=O)C1 + [H], 99.9
- vinyl: C=CC1CCN(C2CC2)C(=O)C1, C=CC1[CH]CN(C2CC2)C(=O)C1 + [H], 99.9
- formyl: O=CC1CCN(C2CC2)C(=O)C1, O=CC1[CH]CN(C2CC2)C(=O)C1 + [H], 99.9
- benzyl: O=C1CC(Cc2ccccc2)CCN1C1CC1, O=C1CC(Cc2ccccc2)[CH]CN1C1CC1 + [H], 100.0
- aminomethyl: NCC1CCN(C2CC2)C(=O)C1, NCC1[CH]CN(C2CC2)C(=O)C1 + [H], 100.2
- carboxy: O=C(O)C1CCN(C2CC2)C(=O)C1, O=C(O)C1[CH]CN(C2CC2)C(=O)C1 + [H], 100.5
- hydroxymethyl: O=C1CC(CO)CCN1C1CC1, O=C1CC(CO)[CH]CN1C1CC1 + [H], 100.5
- acetyl: CC(=O)C1CCN(C2CC2)C(=O)C1, CC(=O)C1[CH]CN(C2CC2)C(=O)C1 + [H], 100.5
- ethynyl: C#CC1CCN(C2CC2)C(=O)C1, C#CC1[CH]CN(C2CC2)C(=O)C1 + [H], 100.5
- methoxycarbonyl: COC(=O)C1CCN(C2CC2)C(=O)C1, COC(=O)C1[CH]CN(C2CC2)C(=O)C1 + [H], 100.6
- carbamoyl: NC(=O)C1CCN(C2CC2)C(=O)C1, NC(=O)C1[CH]CN(C2CC2)C(=O)C1 + [H], 100.6
- methoxy: COC1CCN(C2CC2)C(=O)C1, COC1[CH]CN(C2CC2)C(=O)C1 + [H], 100.6
- amino: NC1CCN(C2CC2)C(=O)C1, NC1[CH]CN(C2CC2)C(=O)C1 + [H], 100.8
- acetoxy: CC(=O)OC1CCN(C2CC2)C(=O)C1, CC(=O)OC1[CH]CN(C2CC2)C(=O)C1 + [H], 100.9
- fluoro: O=C1CC(F)CCN1C1CC1, O=C1CC(F)[CH]CN1C1CC1 + [H], 101.1
- nitro: O=C1CC([N+](=O)[O-])CCN1C1CC1, O=C1CC([N+](=O)[O-])[CH]CN1C1CC1 + [H], 101.3
- cyano: N#CC1CCN(C2CC2)C(=O)C1, N#CC1[CH]CN(C2CC2)C(=O)C1 + [H], 101.4
- acetamido: CC(=O)NC1CCN(C2CC2)C(=O)C1, CC(=O)NC1[CH]CN(C2CC2)C(=O)C1 + [H], 101.5
- hydroxy: O=C1CC(O)CCN1C1CC1, O=C1CC(O)[CH]CN1C1CC1 + [H], 101.8

Hydrolysis of the C(=O)-N bond with O

substituent: molecule, product, reaction enthalpy (kcal/mol)
- chloro: NCC(=O)Nc1cccc(Cl)c1, NCC(=O)O + Nc1cccc(Cl)c1, 3.8
- cyano: N#Cc1cccc(NC(=O)CN)c1, N#Cc1cccc(N)c1 + NCC(=O)O, 3.9
- bromo: NCC(=O)Nc1cccc(Br)c1, NCC(=O)O + Nc1cccc(Br)c1, 3.9
- nitro: NCC(=O)Nc1cccc([N+](=O)[O-])c1, NCC(=O)O + Nc1cccc([N+](=O)[O-])c1, 3.9
- methylsulfonyl: CS(=O)(=O)c1cccc(NC(=O)CN)c1, CS(=O)(=O)c1cccc(N)c1 + NCC(=O)O, 3.9
- trifluoromethyl: NCC(=O)Nc1cccc(C(F)(F)F)c1, NCC(=O)O + Nc1cccc(C(F)(F)F)c1, 3.9
- fluoro: NCC(=O)Nc1cccc(F)c1, NCC(=O)O + Nc1cccc(F)c1, 4.0
- acetoxy: CC(=O)Oc1cccc(NC(=O)CN)c1, CC(=O)Oc1cccc(N)c1 + NCC(=O)O, 4.1
- ethynyl: C#Cc1cccc(NC(=O)CN)c1, C#Cc1cccc(N)c1 + NCC(=O)O, 4.1
- cyclopropyl: NCC(=O)Nc1cccc(C2CC2)c1, NCC(=O)O + Nc1cccc(C2CC2)c1, 4.1
- formyl: NCC(=O)Nc1cccc(C=O)c1, NCC(=O)O + Nc1cccc(C=O)c1, 4.1
- H: NCC(=O)Nc1ccccc1, NCC(=O)O + Nc1ccccc1, 4.1
- hydroxymethyl: NCC(=O)Nc1cccc(CO)c1, NCC(=O)O + Nc1cccc(CO)c1, 4.2
- carboxy: NCC(=O)Nc1cccc(C(=O)O)c1, NCC(=O)O + Nc1cccc(C(=O)O)c1, 4.2
- benzyl: NCC(=O)Nc1cccc(Cc2ccccc2)c1, NCC(=O)O + Nc1cccc(Cc2ccccc2)c1, 4.3
- methoxycarbonyl: COC(=O)c1cccc(NC(=O)CN)c1, COC(=O)c1cccc(N)c1 + NCC(=O)O, 4.3
- methyl: Cc1cccc(NC(=O)CN)c1, Cc1cccc(N)c1 + NCC(=O)O, 4.3
- aminomethyl: NCC(=O)Nc1cccc(CN)c1, NCC(=O)O + NCc1cccc(N)c1, 4.3
- phenyl: NCC(=O)Nc1cccc(-c2ccccc2)c1, NCC(=O)O + Nc1cccc(-c2ccccc2)c1, 4.3
- acetyl: CC(=O)c1cccc(NC(=O)CN)c1, CC(=O)c1cccc(N)c1 + NCC(=O)O, 4.3
- mercapto: NCC(=O)Nc1cccc(S)c1, NCC(=O)O + Nc1cccc(S)c1, 4.4
- ethyl: CCc1cccc(NC(=O)CN)c1, CCc1cccc(N)c1 + NCC(=O)O, 4.4
- vinyl: C=Cc1cccc(NC(=O)CN)c1, C=Cc1cccc(N)c1 + NCC(=O)O, 4.5
- isopropyl: CC(C)c1cccc(NC(=O)CN)c1, CC(C)c1cccc(N)c1 + NCC(=O)O, 4.6
- amino: NCC(=O)Nc1cccc(N)c1, NCC(=O)O + Nc1cccc(N)c1, 4.6
- tert-butyl: CC(C)(C)c1cccc(NC(=O)CN)c1, CC(C)(C)c1cccc(N)c1 + NCC(=O)O, 4.7
- hydroxy: NCC(=O)Nc1cccc(O)c1, NCC(=O)O + Nc1cccc(O)c1, 4.7
- methoxy: COc1cccc(NC(=O)CN)c1, COc1cccc(N)c1 + NCC(=O)O, 4.8
- dimethylamino: CN(C)c1cccc(NC(=O)CN)c1, CN(C)c1cccc(N)c1 + NCC(=O)O, 5.0
- methylthio: CSc1cccc(NC(=O)CN)c1, CSc1cccc(N)c1 + NCC(=O)O, 5.8

Proton affinity

substituent: molecule, product, proton affinity (kcal/mol)
- nitro: CC(C)(C)c1cncc([N+](=O)[O-])c1, CC(C)(C)c1c[nH+]cc([N+](=O)[O-])c1, 215.4
- cyano: CC(C)(C)c1cncc(C#N)c1, CC(C)(C)c1c[nH+]cc(C#N)c1, 215.8
- trifluoromethyl: CC(C)(C)c1cncc(C(F)(F)F)c1, CC(C)(C)c1c[nH+]cc(C(F)(F)F)c1, 219.9
- methylsulfonyl: CC(C)(C)c1cncc(S(C)(=O)=O)c1, CC(C)(C)c1c[nH+]cc(S(C)(=O)=O)c1, 220.3
- formyl: CC(C)(C)c1cncc(C=O)c1, CC(C)(C)c1c[nH+]cc(C=O)c1, 221.9
- fluoro: CC(C)(C)c1cncc(F)c1, CC(C)(C)c1c[nH+]cc(F)c1, 222.3
- chloro: CC(C)(C)c1cncc(Cl)c1, CC(C)(C)c1c[nH+]cc(Cl)c1, 222.9
- bromo: CC(C)(C)c1cncc(Br)c1, CC(C)(C)c1c[nH+]cc(Br)c1, 223.3
- carboxy: CC(C)(C)c1cncc(C(=O)O)c1, CC(C)(C)c1c[nH+]cc(C(=O)O)c1, 224.0
- acetyl: CC(=O)c1cncc(C(C)(C)C)c1, CC(=O)c1c[nH+]cc(C(C)(C)C)c1, 225.3
- carbamoyl: CC(C)(C)c1cncc(C(N)=O)c1, CC(C)(C)c1c[nH+]cc(C(N)=O)c1, 225.5
- ethynyl: C#Cc1cncc(C(C)(C)C)c1, C#Cc1c[nH+]cc(C(C)(C)C)c1, 226.3
- methoxycarbonyl: COC(=O)c1cncc(C(C)(C)C)c1, COC(=O)c1c[nH+]cc(C(C)(C)C)c1, 226.5
- mercapto: CC(C)(C)c1cncc(S)c1, CC(C)(C)c1c[nH+]cc(S)c1, 226.7
- hydroxy: CC(C)(C)c1cncc(O)c1, CC(C)(C)c1c[nH+]cc(O)c1, 228.2
- H: CC(C)(C)c1cccnc1, CC(C)(C)c1ccc[nH+]c1, 228.4
- acetoxy: CC(=O)Oc1cncc(C(C)(C)C)c1, CC(=O)Oc1c[nH+]cc(C(C)(C)C)c1, 228.7
- vinyl: C=Cc1cncc(C(C)(C)C)c1, C=Cc1c[nH+]cc(C(C)(C)C)c1, 229.9
- methylthio: CSc1cncc(C(C)(C)C)c1, CSc1c[nH+]cc(C(C)(C)C)c1, 231.0
- methoxy: COc1cncc(C(C)(C)C)c1, COc1c[nH+]cc(C(C)(C)C)c1, 231.2
- methyl: Cc1cncc(C(C)(C)C)c1, Cc1c[nH+]cc(C(C)(C)C)c1, 231.2
- phenyl: CC(C)(C)c1cncc(-c2ccccc2)c1, CC(C)(C)c1c[nH+]cc(-c2ccccc2)c1, 231.8
- acetamido: CC(=O)Nc1cncc(C(C)(C)C)c1, CC(=O)Nc1c[nH+]cc(C(C)(C)C)c1, 231.8
- ethyl: CCc1cncc(C(C)(C)C)c1, CCc1c[nH+]cc(C(C)(C)C)c1, 231.9
- hydroxymethyl: CC(C)(C)c1cncc(CO)c1, CC(C)(C)c1c[nH+]cc(CO)c1, 232.1
- isopropyl: CC(C)c1cncc(C(C)(C)C)c1, CC(C)c1c[nH+]cc(C(C)(C)C)c1, 232.5
- cyclopropyl: CC(C)(C)c1cncc(C2CC2)c1, CC(C)(C)c1c[nH+]cc(C2CC2)c1, 232.8
- amino: CC(C)(C)c1cncc(N)c1, CC(C)(C)c1c[nH+]cc(N)c1, 233.2
- benzyl: CC(C)(C)c1cncc(Cc2ccccc2)c1, CC(C)(C)c1c[nH+]cc(Cc2ccccc2)c1, 233.3
- aminomethyl: CC(C)(C)c1cncc(CN)c1, CC(C)(C)c1c[nH+]cc(CN)c1, 233.7
- tert-butyl: CC(C)(C)c1cncc(C(C)(C)C)c1, CC(C)(C)c1c[nH+]cc(C(C)(C)C)c1, 233.7
- dimethylamino: CN(C)c1cncc(C(C)(C)C)c1, CN(C)c1c[nH+]cc(C(C)(C)C)c1, 237.6